Calculated conformers (gas phase, atoms numbered as in the SMILES, hydrogens last, ±0.1 kcal/mol):

NCc1ccc(-c2ccc(N)cc2)o1:

{"conformer": "1", "shape": "H15-N1-C2-C3 60°; N1-C2-C3-C4 112°; C5-C6-C7-C8 -3°; C9-C10-N11-H23 27°", "relative_energy_kcal_per_mol": 0.00}
{"conformer": "2", "shape": "H15-N1-C2-C3 59°; N1-C2-C3-C4 113°; C5-C6-C7-C8 -9°; C9-C10-N11-H23 -157°", "relative_energy_kcal_per_mol": 0.03}
{"conformer": "3", "shape": "H15-N1-C2-C3 59°; N1-C2-C3-C4 -1°; C5-C6-C7-C8 173°; C9-C10-N11-H23 26°", "relative_energy_kcal_per_mol": 0.75}
{"conformer": "4", "shape": "H15-N1-C2-C3 -174°; N1-C2-C3-C4 16°; C5-C6-C7-C8 177°; C9-C10-N11-H23 -156°", "relative_energy_kcal_per_mol": 1.16}

C=CCc1ccc([C@H]2CO2)cc1:

{"conformer": "1", "shape": "C1-C2-C3-C4 0°; C2-C3-C4-C5 -88°; C6-C7-C8-C9 -49°", "relative_energy_kcal_per_mol": 0.00}
{"conformer": "2", "shape": "C1-C2-C3-C4 1°; C2-C3-C4-C5 -95°; C6-C7-C8-C9 131°", "relative_energy_kcal_per_mol": 0.03}
{"conformer": "3", "shape": "C1-C2-C3-C4 119°; C2-C3-C4-C5 -56°; C6-C7-C8-C9 -49°", "relative_energy_kcal_per_mol": 0.12}
{"conformer": "4", "shape": "C1-C2-C3-C4 -122°; C2-C3-C4-C5 -129°; C6-C7-C8-C9 -49°", "relative_energy_kcal_per_mol": 0.12}
{"conformer": "5", "shape": "C1-C2-C3-C4 121°; C2-C3-C4-C5 -79°; C6-C7-C8-C9 129°", "relative_energy_kcal_per_mol": 0.25}